Geometry, computed (isolated molecules, Å, at the energy minimum):

29
C9H15NO3Si
C -0.63 -0.46 -0.31
H 0.33 -1.59 -3.17
C 1.12 -1.78 -2.45
C -1.67 0.06 -1.26
H 1.36 1.99 -1.03
H 2.43 1.27 -2.22
C -0.74 0.42 0.94
H 0.05 0.65 3.67
Si 1.09 -0.49 -1.11
H -1.40 -0.15 4.32
C -1.13 -0.33 2.21
O -1.52 -1.48 2.16
H -0.90 -1.49 -0.05
H 2.04 -1.84 0.74
H 0.96 -2.77 -2.03
O -1.96 -0.35 -2.35
C 2.31 -0.90 0.25
O -2.19 2.38 1.29
N -2.27 1.17 -0.66
H 2.36 -0.12 1.01
C -1.00 0.43 3.50
H 2.08 -1.78 -2.96
C 1.42 1.21 -1.79
H -3.00 1.70 -1.12
H -1.52 1.39 3.40
H 3.31 -1.02 -0.16
H 0.17 0.99 1.16
C -1.81 1.46 0.60
H 0.71 1.46 -2.58

Structure: CC(=O)[C@@H]1C(=O)NC(=O)[C@H]1[Si](C)(C)C

30
C13H13NO3
H 0.62 0.14 2.17
C -1.70 0.22 -0.17
H 2.01 3.00 -0.37
C -2.48 -0.70 -1.11
H 1.05 -1.51 2.68
C -3.18 -1.28 1.03
C 3.85 1.34 -1.51
C 1.86 -0.21 -1.42
H 4.48 0.46 -1.37
O -2.40 -0.75 -2.31
H -4.06 -2.04 -0.73
C 2.42 1.04 -1.15
C -0.28 0.50 -0.56
C 0.27 1.75 -0.29
C -1.94 -0.43 1.22
C 0.53 -0.48 -1.13
H 0.13 -1.46 -1.35
C 0.24 -0.81 2.55
C -0.78 -1.36 1.59
O -0.69 -2.46 1.10
H -2.25 1.16 -0.18
H 2.48 -0.98 -1.87
O -3.87 -1.77 1.88
H -0.24 -0.61 3.51
H -2.10 0.30 2.01
H -0.35 2.52 0.14
H 4.24 2.15 -0.89
H 3.93 1.65 -2.55
C 1.60 2.02 -0.58
N -3.37 -1.42 -0.33

Structure: CC(=O)[C@@H]1C(=O)NC(=O)[C@@H]1c1ccc(C)cc1

30
C13H13NO3
C -1.68 -0.14 -0.30
C 2.69 -1.36 1.07
C 0.93 -0.58 2.39
N 2.26 -0.98 2.32
O 0.36 -3.13 -0.61
H 2.14 -3.52 -2.38
C -0.61 0.21 0.52
C -0.37 1.56 0.77
C 1.30 -2.39 -0.78
C -3.20 3.25 -1.13
O 0.41 -0.14 3.38
H -3.63 2.94 -2.08
H 1.75 -0.32 -0.51
C -2.28 2.19 -0.58
H -4.02 3.44 -0.44
O 3.79 -1.76 0.80
H -1.87 -1.18 -0.50
H 2.88 -0.97 3.12
C 0.31 -0.86 1.03
H -0.26 -1.79 1.15
H 2.24 -1.75 -2.57
C -1.20 2.54 0.23
H -2.67 4.19 -1.29
C 2.32 -2.58 -1.87
C -2.51 0.84 -0.84
H -1.01 3.58 0.45
H -3.34 0.55 -1.47
H 3.32 -2.55 -1.44
H 0.45 1.86 1.42
C 1.50 -1.17 0.12

Structure: CC(=O)[C@@H]1C(=O)NC(=O)[C@H]1c1ccc(C)cc1